## Conformers of COc1ccnc(/C=N/[C@]2(N)C[C@@H](NO)OCO2)n1, computed (isolated molecules, atoms numbered as in the SMILES, hydrogens last, from a machine-learned potential, ±0.1 kcal/mol)

conformer: shape, energy above the lowest (kcal/mol)
1: C1-O2-C3-C4 180°; N6-C7-C8-N9 -180°; C8-N9-C10-N11 -122°; N9-C10-N11-H26 -54°; C12-C13-N14-O15 176°; N9 on C10 equatorial; N11 on C10 axial; N14 on C13 axial; hydrogen bond N14-H···N11 2.23 Å, 0.00
2: C1-O2-C3-C4 -180°; N6-C7-C8-N9 4°; C8-N9-C10-N11 -116°; N9-C10-N11-H26 -44°; C12-C13-N14-O15 175°; hydrogen bond N14-H···N11 2.29 Å; hydrogen bond O15-H···O16 2.18 Å, 4.66
3: C1-O2-C3-C4 -180°; N6-C7-C8-N9 171°; C8-N9-C10-N11 -131°; N9-C10-N11-H26 61°; C12-C13-N14-O15 178°; hydrogen bond O15-H···O16 2.19 Å, 4.88
4: C1-O2-C3-C4 180°; N6-C7-C8-N9 -10°; C8-N9-C10-N11 -122°; N9-C10-N11-H26 -57°; C12-C13-N14-O15 -65°; N9 on C10 equatorial; N11 on C10 axial; N14 on C13 axial, 5.12
5: C1-O2-C3-C4 180°; N6-C7-C8-N9 -8°; C8-N9-C10-N11 -124°; N9-C10-N11-H26 -36°; C12-C13-N14-O15 -178°, 5.41